Computed conformers (isolated molecules, atoms numbered as in the SMILES, hydrogens last, ±0.1 kcal/mol)

CNc1cnc2nnccc2c1CCCc1cccnc1

conformer: shape | relative energy (kcal/mol)
- 1: C1-N2-C3-C4 -12°; C11-C12-C13-C14 71°; C12-C13-C14-C15 70°; C13-C14-C15-C16 -64°; C14-C15-C16-C17 -50° | 0.00
- 2: C1-N2-C3-C4 15°; C11-C12-C13-C14 -97°; C12-C13-C14-C15 -157°; C13-C14-C15-C16 65°; C14-C15-C16-C17 -108° | 0.33
- 3: C1-N2-C3-C4 -19°; C11-C12-C13-C14 -88°; C12-C13-C14-C15 173°; C13-C14-C15-C16 -63°; C14-C15-C16-C17 107° | 1.94
- 4: C1-N2-C3-C4 -19°; C11-C12-C13-C14 -79°; C12-C13-C14-C15 -66°; C13-C14-C15-C16 176°; C14-C15-C16-C17 -81° | 2.48
- 5: C1-N2-C3-C4 -14°; C11-C12-C13-C14 90°; C12-C13-C14-C15 -180°; C13-C14-C15-C16 178°; C14-C15-C16-C17 88° | 2.93

CNc1cnc[nH]1

- 1: C1-N2-C3-C4 -1° | 0.00
- 2: C1-N2-C3-C4 -93° | 0.53

CNc1cncc(B(O)OC#N)c1CNc1nnno1

- 1: C1-N2-C3-C4 -8°; C6-C7-B8-O9 164°; C7-B8-O9-H27 -180°; C7-B8-O10-C11 178°; C7-C13-C14-N15 80°; hydrogen bond N2-H···N17 2.03 Å; hydrogen bond N15-H···O9 2.20 Å | 0.00
- 2: C1-N2-C3-C4 8°; C6-C7-B8-O9 -143°; C7-B8-O9-H27 180°; C7-B8-O10-C11 14°; C7-C13-C14-N15 -83°; hydrogen bond N2-H···N17 2.03 Å; hydrogen bond N15-H···O9 2.15 Å | 2.55
- 3: C1-N2-C3-C4 9°; C6-C7-B8-O9 -140°; C7-B8-O9-H27 -180°; C7-B8-O10-C11 -178°; C7-C13-C14-N15 99° | 3.06
- 4: C1-N2-C3-C4 9°; C6-C7-B8-O9 -166°; C7-B8-O9-H27 179°; C7-B8-O10-C11 -178°; C7-C13-C14-N15 -79°; hydrogen bond N15-H···O9 2.20 Å | 3.83
- 5: C1-N2-C3-C4 -10°; C6-C7-B8-O9 -51°; C7-B8-O9-H27 -7°; C7-B8-O10-C11 -2°; C7-C13-C14-N15 -117° | 7.85

CNc1cncc([C@H](O)c2cnc3conc3c2)c1C/C=N\O

- 1: C1-N2-C3-C4 10°; C6-C7-C8-O9 -121°; C7-C8-O9-H31 62°; C7-C8-C10-C11 -45°; C7-C19-C20-C21 -99°; hydrogen bond N2-H···O23 2.02 Å | 0.00
- 2: C1-N2-C3-C4 12°; C6-C7-C8-O9 6°; C7-C8-O9-H31 -178°; C7-C8-C10-C11 52°; C7-C19-C20-C21 -98° | 1.71

CNc1cncc(Cc2ccc(NN)c(OC)c2)c1NNCO

- 1: C1-N2-C3-C4 -19°; C6-C7-C8-C9 120°; C7-C8-C9-C10 -45°; C11-C12-N13-N14 -25°; C12-N13-N14-H35 -35° | 0.00
- 2: C1-N2-C3-C4 -19°; C6-C7-C8-C9 -124°; C7-C8-C9-C10 49°; C11-C12-N13-N14 124°; C12-N13-N14-H35 -33° | 0.57
- 3: C1-N2-C3-C4 -10°; C6-C7-C8-C9 -106°; C7-C8-C9-C10 -150°; C11-C12-N13-N14 -25°; C12-N13-N14-H35 150° | 2.93
- 4: C1-N2-C3-C4 -91°; C6-C7-C8-C9 -14°; C7-C8-C9-C10 -84°; C11-C12-N13-N14 -25°; C12-N13-N14-H35 149° | 3.20
- 5: C1-N2-C3-C4 -6°; C6-C7-C8-C9 -25°; C7-C8-C9-C10 112°; C11-C12-N13-N14 25°; C12-N13-N14-H35 33° | 4.46

CNc1cncc(P(C)C)c1

- 1: C1-N2-C3-C4 -165°; C6-C7-P8-C9 -127° | 0.00
- 2: C1-N2-C3-C4 164°; C6-C7-P8-C9 7° | 0.09
- 3: C1-N2-C3-C4 164°; C6-C7-P8-C9 -49° | 0.10
- 4: C1-N2-C3-C4 -18°; C6-C7-P8-C9 -52° | 0.34
- 5: C1-N2-C3-C4 -164°; C6-C7-P8-C9 47° | 0.60